Isomers (calculated, gas phase, 298.15 K)

C9H9NO2S (±0.02 eV)

isomer	enthalpy above the lowest of these (eV)
O=Cc1cccc(NC(=O)CS)c1	0.000
C#Cc1cccc(S(=O)(=O)NC)c1	2.318
CC#Cc1cccnc1S(C)(=O)=O	2.398
C#CCNS(=O)(=O)c1ccccc1	2.496
C#CCc1cccnc1S(C)(=O)=O	2.555

C8H11BrO3 (±0.01 eV)

isomer	enthalpy above the lowest of these (eV)
CC(=O)O[C@H]1CCC(=O)[C@H](Br)C1	0.000
CC(=O)O[C@H]1CCC(=O)[C@@H](Br)C1	0.026

C14H20O (±0.011 eV)

isomer	enthalpy above the lowest of these (eV)
CC(C)(C)CO/C=C/Cc1ccccc1	0.000
CC(C)(C)CO/C=C\Cc1ccccc1	0.033

C10H14O4 (±0.03 eV)

isomer	enthalpy above the lowest of these (eV)
O=C(O)C[C@H](O)/C=C/C(=O)C1CCC1	0.000
O=C(O)CC(=O)/C=C/[C@H](O)C1CCC1	0.110
CC(=O)OC(=O)/C=C/[C@H](O)C1CCC1	0.153
COC(=O)[C@H](O)/C=C/C(=O)C1CCC1	0.557
COC(=O)C(=O)/C=C/[C@H](O)C1CCC1	0.867

C6H7ClO4 (±0.02 eV)

isomer	enthalpy above the lowest of these (eV)
CC(=O)O[C@H]1C[C@H](Cl)C(=O)O1	0.000
O=C(CCl)OC(=O)C[C@H]1CO1	1.635

C7H13NO2 (±0.009 eV)

isomer	enthalpy above the lowest of these (eV)
CCCOC(=O)/C=C/CN	0.000
CCCOC(=O)/C=C\CN	0.097

C7H14O2S (±0.02 eV)

isomer	enthalpy above the lowest of these (eV)
CC(C)(C)CC(=O)OCS	0.000
CSCC(=O)OCC(C)C	0.167
CC(C)CSC(=O)CCO	0.260
OCC[C@H]1C[C@@H](O)CCS1	0.516
CS[C@H]1CCC[C@H](CO)O1	0.726
CC(C)[C@H]1C[C@@H]1S(C)(=O)=O	1.313
CC(C)[C@H](O)/C=C\[S@@](C)=O	1.773
COC(CS)(OC)C1CC1	2.096

C9H9NO3 (±0.02 eV)

isomer	enthalpy above the lowest of these (eV)
O=CCC(=O)[C@H](O)c1ccncc1	0.000
CC(=O)Cc1ccccc1[N+](=O)[O-]	1.916
C=C[C@H](O)c1ccc([N+](=O)[O-])cc1	2.642
O=[N+]([O-])[C@H]1C[C@@H]1Oc1ccccc1	3.199